# Calculated isomers (isolated molecules, 298.15 K, from a machine-learned potential, ±0.3 kcal/mol)

## C14H24N6O3

isomer,enthalpy above the lowest of these (kcal/mol)
OCC[C@]12CCNCC[C@]1(Nc1ncno1)[C@H](/C=N/O)CCN2,1.5
OCC[C@]12CCNCC[C@]1(Nc1ncno1)[C@@H](/C=N/O)CCN2,0.0
OCC[C@]12CCNCC[C@@]1(Nc1ncno1)[C@H](/C=N/O)CCN2,3.0
OCC[C@]12CCNCC[C@]1(Nc1ncno1)[C@@H](/C=N\O)CCN2,3.7

## C12H12S

isomer,enthalpy above the lowest of these (kcal/mol)
S[C@@H]1C=C[C@H](c2ccccc2)C=C1,0.1
S[C@@H]1C=C[C@@H](c2ccccc2)C=C1,0.0

## C4H9NOSi

isomer,enthalpy above the lowest of these (kcal/mol)
CO/N=C/C=C/[SiH3],61.4
N#CCC[C@H](O)[SiH3],16.3
NC(=O)/C=C/C[SiH3],1.8
C/C([SiH3])=C/C(N)=O,0.0
C/C=N/C(=O)C[SiH3],9.6